Distorted molecules, computed positions (Å) and forces (kcal/mol/Å, ±0.2). Atoms in the order of the SMILES, hydrogens last

NC(=O)c1cccc(OP(=O)(O)O)c1:

Energy above the relaxed shape: 12.9 kcal/mol

atom x y z Fx Fy Fz
N1 -2.207 0.549 2.332 -0.1 0.1 0.0
C2 -1.424 -0.553 2.500 0.6 -0.1 -1.7
O3 -1.518 -1.276 3.474 -0.1 -0.1 0.6
C4 -0.447 -0.838 1.401 12.9 -14.3 12.6
C5 0.611 -1.700 1.679 -17.1 9.7 5.7
C6 1.556 -1.980 0.701 4.4 6.4 -24.7
C7 1.454 -1.405 -0.562 -52.8 35.7 4.1
C8 0.282 -0.476 -0.850 138.0 -108.6 20.7
O9 0.276 -0.031 -2.110 -17.1 23.9 -31.5
P10 0.290 1.534 -2.319 -1.5 13.9 -6.1
O11 -0.701 2.310 -1.585 1.5 -2.5 -0.7
O12 1.794 1.890 -2.011 -2.0 -2.3 -0.8
O13 0.199 1.626 -3.885 0.6 -0.2 -0.3
C14 -0.570 -0.272 0.134 -59.0 35.4 14.4
H15 -1.955 1.266 1.679 0.0 0.1 -0.5
H16 -2.784 0.806 3.112 -0.1 0.0 0.4
H17 0.672 -2.138 2.664 -0.3 0.1 0.5
H18 2.378 -2.645 0.918 0.6 -0.3 -0.2
H19 2.180 -1.603 -1.338 -2.1 1.6 -1.3
H20 1.881 2.779 -1.657 -0.1 0.1 0.3
H21 -0.686 1.868 -4.172 0.3 -0.1 0.0
H22 -1.393 0.375 -0.133 -6.9 1.7 8.3

CC(=O)/C=C(/O)C(C)(C)C:

Energy above the relaxed shape: 6.9 kcal/mol

atom x y z Fx Fy Fz
C1 3.061 1.336 -1.030 55.7 69.7 75.4
C2 1.828 1.000 -0.284 -24.1 -16.8 -6.4
O3 1.569 1.411 0.834 7.6 2.4 -3.7
C4 0.980 0.114 -1.088 -8.5 -2.7 4.3
C5 -0.209 -0.476 -0.807 0.2 -0.4 -1.2
O6 -0.783 -1.247 -1.764 -0.4 -0.3 -0.3
C7 -1.051 -0.424 0.456 -0.4 0.2 -0.2
C8 -0.235 -0.952 1.641 -0.5 -0.2 0.3
C9 -1.503 1.020 0.704 0.2 -0.5 -0.1
C10 -2.298 -1.299 0.308 0.2 -0.4 -0.1
H11 2.904 1.919 -1.899 -9.4 5.7 -24.1
H12 3.705 0.516 -1.210 7.7 -24.1 -9.9
H13 3.688 2.050 -0.307 -28.2 -33.1 -34.6
H14 1.382 -0.095 -2.075 -0.2 -0.2 -0.1
H15 -0.220 -1.241 -2.545 -0.2 0.0 0.4
H16 -0.862 -0.939 2.533 0.1 0.0 -0.2
H17 0.075 -1.982 1.460 0.0 0.0 0.1
H18 0.640 -0.339 1.827 0.4 0.1 0.1
H19 -2.099 1.380 -0.135 -0.1 0.1 0.0
H20 -0.655 1.680 0.854 -0.1 0.1 0.1
H21 -2.128 1.045 1.598 0.2 0.0 0.0
H22 -2.041 -2.343 0.138 -0.2 0.3 -0.1
H23 -2.869 -1.234 1.234 -0.1 0.1 0.2
H24 -2.934 -0.967 -0.510 0.2 0.0 0.1

C#C[C@H]1CN1C#CC:

Energy above the relaxed shape: 17.9 kcal/mol

atom x y z Fx Fy Fz
C1 2.309 0.898 1.012 95.8 -10.5 151.4
C2 1.676 0.985 0.049 -69.9 10.9 -153.6
C3 1.023 1.097 -1.285 5.4 23.0 14.1
C4 0.726 -0.101 -2.117 -11.3 -12.7 78.1
N5 -0.400 0.715 -1.321 40.5 -10.0 -59.1
C6 -0.854 0.055 -0.264 7.1 11.6 -21.5
C7 -1.437 -0.509 0.594 -35.1 -24.6 56.2
C8 -2.103 -1.088 1.763 33.5 58.4 12.5
H9 2.916 0.838 1.947 -25.3 1.7 -36.0
H10 1.190 2.054 -1.836 0.3 -20.5 17.0
H11 0.995 -1.086 -1.651 -11.1 26.3 -11.1
H12 0.634 -0.096 -3.154 -2.4 10.0 -31.9
H13 -2.971 -0.550 2.092 -13.3 6.5 -6.8
H14 -2.320 -2.065 1.607 -19.5 -67.5 -10.0
H15 -1.433 -1.032 2.619 5.3 -2.6 0.9

C=CC/C=C/C=C/C=C/CC(=O)O:

Energy above the relaxed shape: 11.6 kcal/mol

atom x y z Fx Fy Fz
C1 4.545 0.798 -4.203 25.5 24.7 -5.4
C2 3.508 0.192 -3.669 -25.2 -17.0 1.8
C3 2.142 0.829 -3.467 19.4 -4.2 -20.4
C4 1.783 0.826 -2.034 -15.0 2.9 5.5
C5 0.698 0.185 -1.553 35.8 22.8 27.5
C6 0.362 0.197 -0.146 -14.2 0.7 5.5
C7 -0.766 -0.403 0.321 29.3 24.0 51.7
C8 -1.125 -0.349 1.754 43.9 23.2 -6.5
C9 -2.151 -0.950 2.311 -53.3 -41.7 -27.3
C10 -2.520 -0.948 3.756 -16.9 13.8 -37.5
C11 -3.945 -0.498 3.928 40.3 -3.3 105.2
O12 -4.797 -0.380 3.160 -60.5 8.3 -78.0
O13 -4.204 -0.266 5.288 14.0 -1.8 -14.9
H14 5.520 0.333 -4.307 -5.5 -2.8 -0.9
H15 4.505 1.854 -4.486 -2.2 -7.3 0.6
H16 3.589 -0.862 -3.404 -0.6 4.3 2.8
H17 2.200 1.836 -3.921 -5.3 -7.0 8.9
H18 1.399 0.243 -4.019 1.4 3.7 -0.3
H19 2.427 1.392 -1.367 -2.0 -2.9 1.1
H20 0.062 -0.356 -2.181 -19.1 -16.4 -23.6
H21 1.021 0.778 0.534 -13.2 -11.6 -9.9
H22 -1.411 -0.989 -0.261 -15.6 -13.1 -25.9
H23 -0.455 0.207 2.435 -4.0 -3.6 -13.1
H24 -2.848 -1.513 1.603 19.4 15.4 26.4
H25 -2.456 -1.917 4.180 3.3 -23.2 11.9
H26 -1.891 -0.287 4.283 16.9 15.5 19.5
H27 -5.117 0.047 5.357 3.6 -3.5 -4.6

C#C[C@H](CO)CSC:

Energy above the relaxed shape: 49.7 kcal/mol

atom x y z Fx Fy Fz
C1 2.556 1.074 1.851 -2.1 0.0 -1.7
C2 1.571 0.650 1.300 -0.7 -12.5 2.2
C3 0.410 0.097 0.601 -5.4 30.2 -49.8
C4 0.168 -1.343 0.684 35.7 -12.7 237.3
O5 -1.091 -1.842 0.731 -23.9 -2.2 -57.9
C6 0.628 0.295 -0.907 5.7 31.5 -11.9
S7 -0.658 -0.350 -2.000 0.5 -0.6 2.3
C8 -2.032 0.715 -1.528 -0.1 0.2 -0.1
H9 3.415 1.454 2.345 0.1 0.5 0.1
H10 -0.480 0.644 0.918 -0.2 -2.9 0.5
H11 0.973 -1.986 0.516 24.8 -24.8 -35.7
H12 0.348 -1.461 2.081 4.0 6.1 -71.6
H13 -1.198 -1.827 -0.227 -38.6 -13.8 -9.6
H14 0.765 1.355 -1.124 1.1 1.2 -5.4
H15 1.541 -0.222 -1.206 -0.6 -0.1 1.3
H16 -1.747 1.761 -1.629 0.2 -0.1 0.0
H17 -2.361 0.510 -0.512 -0.1 0.0 0.1
H18 -2.846 0.503 -2.216 -0.2 -0.1 0.1

C=C[C@H](N/C=C\CC)C1CCC1:

Energy above the relaxed shape: 144.6 kcal/mol

atom x y z Fx Fy Fz
C1 3.257 0.059 0.207 36.4 27.5 26.8
C2 2.048 -0.155 -0.340 52.7 -16.7 -2.2
C3 0.900 0.633 0.152 -109.2 -82.2 -161.1
N4 -0.249 -0.237 0.488 3.5 -60.5 60.2
C5 0.050 -1.025 1.612 0.4 53.9 78.2
C6 -0.375 -2.228 2.029 -57.7 -2.2 -1.4
C7 -1.455 -3.034 1.205 371.3 -112.0 -45.5
C8 -2.704 -2.745 1.152 -276.8 62.3 -42.9
C9 0.120 1.284 -1.060 215.5 -79.5 -122.7
C10 1.098 2.496 -1.759 -23.4 -17.7 -29.5
C11 -0.284 3.275 -2.066 64.5 -130.3 76.6
C12 -0.838 2.246 -1.024 -199.6 65.8 -76.9
H13 4.272 -0.436 -0.003 -46.6 12.3 0.0
H14 3.345 0.905 0.985 -2.6 -33.5 -26.9
H15 2.015 -0.966 -1.118 -17.0 23.7 19.0
H16 1.124 1.384 0.763 16.4 57.3 75.7
H17 -0.591 -0.954 -0.175 14.9 33.2 -15.7
H18 0.466 -0.308 2.423 0.3 -37.5 -28.5
H19 -0.281 -2.509 3.093 7.3 6.1 -17.1
H20 -1.125 -4.180 1.463 -30.9 55.1 -13.7
H21 -0.848 -2.938 0.077 -44.3 -9.8 54.5
H22 -3.333 -3.354 0.436 22.7 2.4 10.2
H23 -3.252 -2.947 2.071 -0.8 16.0 8.8
H24 -2.926 -1.724 0.712 4.7 -15.4 26.9
H25 0.160 0.524 -2.038 -18.3 33.5 64.1
H26 1.765 2.352 -2.650 -17.2 -10.4 16.6
H27 1.722 2.918 -1.021 10.5 18.4 25.5
H28 -0.486 3.053 -3.030 -28.9 -3.4 -65.8
H29 -0.271 4.196 -1.723 -6.9 105.7 19.7
H30 -0.947 2.661 -0.110 -1.8 37.6 69.9
H31 -2.014 1.990 -1.288 60.7 0.0 16.9